## Calculated electron affinities of radicals (gas phase, 298.15 K, machine-learned potential, ±2 kJ/mol)

radical: anion; electron affinity (kJ/mol)
CC(C)(C)C(Cl)C[O]: CC(C)(C)C(Cl)C[O-]; 228
CC(C)CC(Cl)CC[O]: CC(C)CC(Cl)CC[O-]; 215